**Conformers of C(#C[C@H]1CNCO[C@@H]1Oc1ccccc1)[C@H]1CCCCCN1, calculated (gas phase, atoms numbered as in the SMILES, hydrogens last, machine-learned potential, ±0.1 kcal/mol)**

| conformer | shape | energy above the lowest (kcal/mol) |
| --- | --- | --- |
| 1 | O7-C8-O9-C10 69°; C8-O9-C10-C11 -6°; C2 on C3 axial; O9 on C8 axial | 0.00 |
| 2 | O7-C8-O9-C10 157°; C8-O9-C10-C11 -179°; C2 on C3 axial; O9 on C8 axial | 2.40 |
| 3 | O7-C8-O9-C10 71°; C8-O9-C10-C11 171°; C2 on C3 axial; O9 on C8 axial | 2.83 |
| 4 | O7-C8-O9-C10 73°; C8-O9-C10-C11 -11°; C2 on C3 axial; O9 on C8 axial | 2.95 |
| 5 | O7-C8-O9-C10 85°; C8-O9-C10-C11 155°; C2 on C3 equatorial; O9 on C8 equatorial | 3.59 |